Computed bonds broken and formed (isolated molecules, 298.15 K, bond dissociation enthalpies in kJ/mol, ±2 kJ/mol):

O=C(O)CC(=O)NCF + [H][H] → CF + NC(=O)CC(=O)O
Broken: C-N in O=C(O)CC(=O)NCF 431.4, H-H in [H][H] 435.4
Formed: C-H in CF 422.7, N-H in NC(=O)CC(=O)O 479.4
ΔH = 866.8 - 902.1 = -35.3 kJ/mol

C=C(C)C=CC#N + OO → C=C(C=CC#N)CO + O
Broken: C-H in C=C(C)C=CC#N 382.1, O-O in OO 209.5
Formed: C-O in C=C(C=CC#N)CO 344.6, H-O in O 496.4
ΔH = 591.6 - 841.0 = -249.4 kJ/mol

C=COCC=CO + ClCl → OC=CCl + C=COCCl
Broken: C-C in C=COCC=CO 427.0, Cl-Cl in ClCl 242.0
Formed: C-Cl in OC=CCl 409.1, C-Cl in C=COCCl 346.2
ΔH = 669.0 - 755.3 = -86.3 kJ/mol

N#CC(N)C(=O)NCS + C → CS + CNC(=O)C(N)C#N
Broken: S-C in N#CC(N)C(=O)NCS 287.3, C-H in C 438.0
Formed: S-C in CS 311.1, C-H in CNC(=O)C(N)C#N 392.7
ΔH = 725.3 - 703.8 = 21.5 kJ/mol

CC(=O)CC1NC1C + ClCl → Cl + CC(=O)CC1(Cl)NC1C
Broken: H-C in CC(=O)CC1NC1C 428.0, Cl-Cl in ClCl 242.0
Formed: H-Cl in Cl 431.1, C-Cl in CC(=O)CC1(Cl)NC1C 368.0
ΔH = 670.0 - 799.1 = -129.1 kJ/mol

CSc1ccc[nH]1 + OO → O + CSc1ccc(O)[nH]1
Broken: H-C in CSc1ccc[nH]1 490.2, O-O in OO 209.5
Formed: H-O in O 496.4, C-O in CSc1ccc(O)[nH]1 470.5
ΔH = 699.7 - 966.9 = -267.2 kJ/mol

C#CCSC + F → C#CCF + CS
Broken: C-S in C#CCSC 254.4, F-H in F 570.3
Formed: C-F in C#CCF 407.9, S-H in CS 360.3
ΔH = 824.7 - 768.2 = 56.5 kJ/mol